Computed geometry (gas phase, Å, at the energy minimum)

29
C12H14O3
O 0.055 -3.734 -2.817
H 0.874 -5.564 -2.769
H 1.373 5.164 2.956
C 0.023 1.959 2.834
H 0.272 -0.803 0.675
C -0.795 -0.059 -1.033
C -1.213 -0.391 -2.331
C 0.243 -2.256 -0.890
O 2.037 2.878 1.887
H -1.209 2.810 0.922
C -0.870 1.812 0.675
O -0.124 1.191 1.639
C -0.062 -1.017 -0.328
H 0.261 -5.012 -1.195
C 0.675 4.355 3.103
C 0.786 -4.712 -2.104
H 1.782 -4.350 -1.844
H -0.948 2.276 3.214
C 0.913 3.143 2.605
H 1.903 2.043 1.426
H 0.482 1.276 3.548
H -1.785 0.332 -2.900
H -0.220 4.529 3.679
H -1.754 1.877 -1.161
C -0.918 -1.614 -2.900
H 0.808 -2.968 -0.310
C -1.159 1.254 -0.506
C -0.185 -2.558 -2.179
H -1.245 -1.862 -3.899
SMILES: C=C(O)CO/C=C\c1ccc(OC)cc1

22
C9H10O2S
C -0.156 -0.098 -1.043
O -3.744 -1.745 -0.623
C 0.703 0.127 -0.040
O -1.486 -0.338 -0.939
H 2.758 0.718 1.800
H -1.893 0.559 0.888
H 5.198 1.101 0.887
C 2.121 0.381 -0.230
H 0.151 -0.099 -2.080
H -5.442 -0.514 0.925
H -3.014 -1.796 -1.248
S 2.893 0.369 -1.774
C -4.417 -0.189 1.003
C 4.349 0.869 0.265
H -1.485 -1.175 0.937
H -4.162 0.587 1.707
C 4.422 0.742 -1.090
C 3.031 0.662 0.757
H 5.284 0.845 -1.726
C -3.465 -0.744 0.256
C -2.016 -0.397 0.380
H 0.367 0.135 0.987
SMILES: C=C(O)CO/C=C/c1cccs1

23
C7H13NOS
H -0.104 -2.472 1.920
C -0.717 2.356 -0.149
O 1.048 -1.433 0.181
H -0.961 3.405 -0.300
C 1.353 3.157 0.805
C -1.953 -2.874 -1.075
C 0.456 -2.444 -0.620
H -1.769 -2.693 -2.125
H 1.094 -3.317 -0.496
C 0.434 -0.204 0.044
H 1.029 3.025 1.845
C 1.183 0.905 0.046
C -0.951 -2.779 -0.198
N 0.719 2.211 -0.095
H 1.111 4.170 0.491
H 2.256 0.808 0.147
H 0.451 -2.142 -1.671
H -2.953 -3.149 -0.773
H 2.433 3.030 0.761
H -1.207 2.009 0.772
H -1.114 1.784 -0.987
H -0.645 -0.218 -0.033
S -1.193 -3.135 1.510
SMILES: C=C(S)CO/C=C/N(C)C